**Reaction energies, calculated (gas phase, 298.15 K, ±2 kJ/mol)**

| reaction | ΔH (kJ/mol) |
| --- | --- |
| CN(C)CNCF + chlorine, ClCl ⇌ CN(C)C(Cl)NCF + hydrogen chloride, Cl | -150.1 |
| CN(C)CNCF + chlorine, ClCl ⇌ CN(C)CNC(F)Cl + hydrogen chloride, Cl | -128.6 |
| CN(C)CNCN + chlorine, ClCl ⇌ CN(C)C(Cl)NCN + hydrogen chloride, Cl | -158.4 |
| CN(C)CNCN + chlorine, ClCl ⇌ CN(CCl)CNCN + hydrogen chloride, Cl | -138.7 |
| CN(C)CNCN(C)C + chlorine, ClCl ⇌ CN(C)CNC(Cl)N(C)C + hydrogen chloride, Cl | -153.5 |
| CN(C)CNCN(C)C + chlorine, ClCl ⇌ CN(C)CNCN(C)CCl + hydrogen chloride, Cl | -148.5 |
| CN(C)CNCO ⇌ CN(C)CNC=O + hydrogen, [H][H] | 19.4 |
| CN(C)CNCO + chlorine, ClCl ⇌ CN(CCl)CNCO + hydrogen chloride, Cl | -128.0 |